Computed positions (Å), relaxed molecules. Atoms in the order of the SMILES, hydrogens last

19
C6H8O5
C 0.730 -0.275 -2.396
O 1.075 0.584 -1.318
C 0.787 0.050 -0.056
C 1.499 0.933 0.971
O 0.616 1.071 2.102
C -0.617 0.668 1.796
O -1.535 0.714 2.575
C -0.676 0.148 0.374
C -1.504 -1.125 0.231
O -1.209 -1.984 -0.553
O -2.592 -1.196 0.994
H -0.345 -0.446 -2.444
H 1.068 0.221 -3.299
H 1.227 -1.241 -2.294
H 1.116 -0.992 0.004
H 1.673 1.917 0.542
H 2.429 0.513 1.337
H -1.173 0.920 -0.223
H -2.568 -0.478 1.656

Bonds of each atom but hydrogen, with their lengths:
C1: O2 1.421, H12 1.090, H13 1.084, H14 1.091
O2: C1 1.421, C3 1.400
C3: O2 1.400, C4 1.530, C8 1.528, H15 1.094
C4: C3 1.530, O5 1.441, H16 1.087, H17 1.084
O5: C4 1.441, C6 1.333
C6: O5 1.333, O7 1.205, C8 1.515
O7: C6 1.205
C8: C3 1.528, C6 1.515, C9 1.525, H18 1.095
C9: C8 1.525, O10 1.200, O11 1.331
O10: C9 1.200
O11: C9 1.331, H19 0.977

Double bonds: C6=O7, C9=O10

SMILES: CO[C@H]1COC(=O)[C@@H]1C(=O)O


26
C10H14F2
C 0.803 -0.549 -2.010
C 0.715 -1.132 -0.811
C 0.712 -2.627 -0.667
C 0.673 -0.323 0.481
C 1.595 0.863 0.420
C 1.188 2.133 0.382
C -0.255 2.539 0.374
C -1.172 1.362 0.071
C -0.742 0.148 0.889
C -1.764 -0.954 0.805
F -1.422 -1.978 1.640
F -2.977 -0.506 1.231
H 0.827 -1.141 -2.913
H 0.876 0.525 -2.113
H -0.135 -2.981 -0.081
H 1.611 -2.947 -0.136
H 0.697 -3.116 -1.640
H 1.032 -0.985 1.275
H 2.655 0.641 0.395
H 1.930 2.922 0.361
H -0.409 3.336 -0.357
H -0.515 2.969 1.346
H -1.123 1.113 -0.992
H -2.205 1.618 0.299
H -0.701 0.437 1.944
H -1.895 -1.365 -0.197

Bonds of each atom but hydrogen, with their lengths:
C1: C2 1.336, H13 1.080, H14 1.081
C2: C1 1.336, C3 1.502, C4 1.525
C3: C2 1.502, H15 1.089, H16 1.092, H17 1.089
C4: C2 1.525, C5 1.503, C9 1.546, H18 1.094
C5: C4 1.503, C6 1.334, H19 1.083
C6: C5 1.334, C7 1.499, H20 1.083
C7: C6 1.499, C8 1.523, H21 1.092, H22 1.094
C8: C7 1.523, C9 1.526, H23 1.093, H24 1.088
C9: C4 1.546, C8 1.526, C10 1.505, H25 1.095
C10: C9 1.505, F11 1.365, F12 1.361, H26 1.091
F11: C10 1.365
F12: C10 1.361

Double bonds: C1=C2, C5=C6

SMILES: C=C(C)[C@H]1C=CCC[C@H]1C(F)F